Conformers (computed, gas phase, atoms numbered as in the SMILES, hydrogens last, from a machine-learned potential, ±0.1 kcal/mol):

**CC#CCSC[N+](=O)[O-]**

| conformer | shape | relative energy (kcal/mol) |
| --- | --- | --- |
| 1 | C3-C4-S5-C6 57°; C4-S5-C6-N7 79°; S5-C6-N7-O8 107° | 0.00 |
| 2 | C3-C4-S5-C6 -52°; C4-S5-C6-N7 84°; S5-C6-N7-O8 -148° | 1.08 |
| 3 | C3-C4-S5-C6 -174°; C4-S5-C6-N7 -76°; S5-C6-N7-O8 81° | 1.66 |
| 4 | C3-C4-S5-C6 58°; C4-S5-C6-N7 152°; S5-C6-N7-O8 42° | 4.65 |

**CC#CCSCc1ccc(C)cc1**

| conformer | shape | relative energy (kcal/mol) |
| --- | --- | --- |
| 1 | C3-C4-S5-C6 -61°; C4-S5-C6-C7 -60°; S5-C6-C7-C8 -71° | 0.00 |
| 2 | C3-C4-S5-C6 61°; C4-S5-C6-C7 59°; S5-C6-C7-C8 71° | 0.01 |
| 3 | C3-C4-S5-C6 -76°; C4-S5-C6-C7 63°; S5-C6-C7-C8 -116° | 1.51 |
| 4 | C3-C4-S5-C6 62°; C4-S5-C6-C7 180°; S5-C6-C7-C8 88° | 1.85 |
| 5 | C3-C4-S5-C6 180°; C4-S5-C6-C7 -60°; S5-C6-C7-C8 -67° | 1.91 |

**CC#CCSCc1cccs1**

| conformer | shape | relative energy (kcal/mol) |
| --- | --- | --- |
| 1 | C3-C4-S5-C6 59°; C4-S5-C6-C7 59°; S5-C6-C7-C8 -103° | 0.00 |
| 2 | C3-C4-S5-C6 59°; C4-S5-C6-C7 59°; S5-C6-C7-C8 65° | 0.73 |
| 3 | C3-C4-S5-C6 -59°; C4-S5-C6-C7 -59°; S5-C6-C7-C8 -64° | 0.77 |
| 4 | C3-C4-S5-C6 179°; C4-S5-C6-C7 58°; S5-C6-C7-C8 -126° | 1.90 |
| 5 | C3-C4-S5-C6 61°; C4-S5-C6-C7 -175°; S5-C6-C7-C8 -104° | 2.22 |